Bond strengths (calculated, gas phase, 298.15 K, ±0.02 eV)

CC(=O)OC1C(=O)NC(=O)C1CF

| bond | radicals formed | bond dissociation enthalpy (eV) |
| --- | --- | --- |
| C-C | [CH3] + O=[C]OC1C(=O)NC(=O)C1CF | 4.196 |
| C-O | C[C]=O + [O]C1C(=O)NC(=O)C1CF | 4.364 |
| C-O | CC([O])=O + O=C1[CH]C(CF)C(=O)N1 | 3.550 |
| C-C | CC(=O)OC1[CH]C(=O)NC1=O + [CH2]F | 3.809 |
| C-F | [CH2]C1C(=O)NC(=O)C1OC(C)=O + [F] | 4.881 |
| C-H | [CH2]C(=O)OC1C(=O)NC(=O)C1CF + [H] | 4.277 |
| C-H | CC(=O)O[C]1C(=O)NC(=O)C1CF + [H] | 4.032 |
| N-H | CC(=O)OC1C(=O)[N]C(=O)C1CF + [H] | 5.297 |
| C-H | CC(=O)OC1[C](CF)C(=O)NC1=O + [H] | 4.168 |
| C-H | CC(=O)OC1C(=O)NC(=O)C1[CH]F + [H] | 4.354 |

CC(=O)OC1C(=O)NC(=O)C1[N+](=O)[O-]

| bond | radicals formed | bond dissociation enthalpy (eV) |
| --- | --- | --- |
| C-C | [CH3] + O=[C]OC1C(=O)NC(=O)C1[N+](=O)[O-] | 4.290 |
| C-O | C[C]=O + [O]C1C(=O)NC(=O)C1[N+](=O)[O-] | 4.432 |
| C-O | CC([O])=O + O=C1[CH]C([N+](=O)[O-])C(=O)N1 | 3.610 |
| C-H | [CH2]C(=O)OC1C(=O)NC(=O)C1[N+](=O)[O-] + [H] | 4.284 |
| C-H | CC(=O)O[C]1C(=O)NC(=O)C1[N+](=O)[O-] + [H] | 4.071 |
| N-H | CC(=O)OC1C(=O)[N]C(=O)C1[N+](=O)[O-] + [H] | 5.354 |
| C-H | CC(=O)OC1[C]([N+](=O)[O-])C(=O)NC1=O + [H] | 4.296 |
| C-N | CC(=O)OC1[CH]C(=O)NC1=O + O=[N+][O-] | 2.216 |

CC(=O)OC1C(=O)NC(=O)C1c1ccncc1

| bond | radicals formed | bond dissociation enthalpy (eV) |
| --- | --- | --- |
| C-C | [CH3] + O=[C]OC1C(=O)NC(=O)C1c1ccncc1 | 4.203 |
| C-O | C[C]=O + [O]C1C(=O)NC(=O)C1c1ccncc1 | 4.383 |
| C-O | CC([O])=O + O=C1[CH]C(c2ccncc2)C(=O)N1 | 3.517 |
| C-C | CC(=O)OC1[CH]C(=O)NC1=O + [c]1ccncc1 | 4.219 |
| C-H | [CH2]C(=O)OC1C(=O)NC(=O)C1c1ccncc1 + [H] | 4.281 |
| C-H | CC(=O)O[C]1C(=O)NC(=O)C1c1ccncc1 + [H] | 3.987 |
| N-H | CC(=O)OC1C(=O)[N]C(=O)C1c1ccncc1 + [H] | 5.293 |
| C-H | CC(=O)OC1[C](c2ccncc2)C(=O)NC1=O + [H] | 3.612 |
| C-H | CC(=O)OC1C(=O)NC(=O)C1c1[c]cncc1 + [H] | 4.873 |
| C-H | CC(=O)OC1C(=O)NC(=O)C1c1c[c]ncc1 + [H] | 4.670 |

CC(C)(C)C1C(=O)NC(=O)C1C1CC1

| bond | radicals formed | bond dissociation enthalpy (eV) |
| --- | --- | --- |
| C-C | [CH3] + C[C](C)C1C(=O)NC(=O)C1C1CC1 | 3.759 |
| C-C | C[C](C)C + O=C1[CH]C(C2CC2)C(=O)N1 | 3.538 |
| C-C | CC(C)(C)C1[CH]C(=O)NC1=O + [CH]1CC1 | 4.015 |
| C-H | [CH2]C(C)(C)C1C(=O)NC(=O)C1C1CC1 + [H] | 4.435 |
| C-H | CC(C)(C)[C]1C(=O)NC(=O)C1C1CC1 + [H] | 4.009 |
| N-H | CC(C)(C)C1C(=O)[N]C(=O)C1C1CC1 + [H] | 5.224 |
| C-H | CC(C)(C)C1[C](C2CC2)C(=O)NC1=O + [H] | 3.791 |
| C-H | CC(C)(C)C1C(=O)NC(=O)C1[C]1CC1 + [H] | 4.590 |
| C-H | CC(C)(C)C1C(=O)NC(=O)C1C1[CH]C1 + [H] | 4.712 |

CC(C)(C)C1CC(=O)NC1=O

| bond | radicals formed | bond dissociation enthalpy (eV) |
| --- | --- | --- |
| C-C | [CH3] + C[C](C)C1CC(=O)NC1=O | 3.746 |
| C-C | C[C](C)C + O=C1[CH]CC(=O)N1 | 3.510 |
| C-H | [CH2]C(C)(C)C1CC(=O)NC1=O + [H] | 4.451 |
| C-H | CC(C)(C)[C]1CC(=O)NC1=O + [H] | 3.943 |
| C-H | CC(C)(C)C1[CH]C(=O)NC1=O + [H] | 4.090 |
| N-H | CC(C)(C)C1CC(=O)[N]C1=O + [H] | 5.308 |

CC(C)C1CC(=O)NC1=O

| bond | radicals formed | bond dissociation enthalpy (eV) |
| --- | --- | --- |
| C-C | [CH3] + C[CH]C1CC(=O)NC1=O | 3.864 |
| C-C | C[CH]C + O=C1[CH]CC(=O)N1 | 3.597 |
| C-H | [CH2]C(C)C1CC(=O)NC1=O + [H] | 4.408 |
| C-H | C[C](C)C1CC(=O)NC1=O + [H] | 4.202 |
| C-H | CC(C)[C]1CC(=O)NC1=O + [H] | 3.949 |
| C-H | CC(C)C1[CH]C(=O)NC1=O + [H] | 4.107 |
| N-H | CC(C)C1CC(=O)[N]C1=O + [H] | 5.315 |